# Computed molecules in contact (gas phase, best geometry found, against the relaxed molecules far apart, machine-learned potential, ±0.4 kJ/mol)

pair: binding energy (kJ/mol)
dimethylamine, CNC with acetylene, C#C: 19